Geometry of COC(=O)[C@H]1C[C@@H](CCCc2ccc3ncsc3c2)N[C@H](F)[C@@H]1N, C17H22FN3O2S (calculated, isolated molecules, Å, at the energy minimum):

Rotational constants (GHz): 0.535, 0.078, 0.074

46
COC(=O)[C@H]1C[C@@H](CCCc2ccc3ncsc3c2)N[C@H](F)[C@@H]1N
H -0.392 1.789 0.930
H 0.347 -0.488 1.548
H 4.696 1.411 1.341
C -1.259 0.293 -0.319
H 1.693 3.213 0.413
C -2.509 -2.518 -0.520
H -1.743 -0.210 0.524
C 3.622 4.999 -2.345
C -3.946 -3.148 1.291
H -0.699 -3.668 -0.682
O 2.847 4.375 -1.316
C -3.684 -2.328 0.190
O 3.353 2.403 -2.258
H 3.206 4.771 -3.323
F 1.678 1.556 2.505
H -0.104 -1.333 -1.119
H -1.978 1.030 -0.688
H 2.588 -0.141 1.953
C -1.866 -4.341 0.970
H 3.706 2.595 1.863
C -0.039 1.035 0.214
H 3.571 6.063 -2.144
C -2.161 -1.640 -1.693
H -1.178 -5.117 1.271
C -4.581 -4.463 3.225
H -5.089 -4.884 4.080
C 1.990 2.426 -0.282
C -1.611 -3.528 -0.117
N 0.852 0.081 0.881
S -5.308 -3.145 2.354
H -0.690 -0.216 -2.336
H 1.080 1.027 -1.622
C 2.813 3.038 -1.388
C 0.752 1.747 -0.871
H 4.649 4.647 -2.305
H -3.029 -1.034 -1.960
H 0.115 2.484 -1.363
N 3.999 2.079 1.042
C -0.964 -0.727 -1.412
H -1.934 -2.268 -2.557
H -4.381 -1.556 -0.107
N -3.439 -4.888 2.798
C -3.050 -4.152 1.690
C 2.006 0.639 1.464
C 2.853 1.405 0.455
H 3.216 0.684 -0.279